# Heats of reaction, calculated (gas phase, 298.15 K, ±0.4 kcal/mol)

reaction,type,reaction enthalpy (kcal/mol),ΔG (kcal/mol)
BCCC + ClCl (chlorine) → BCC(C)Cl + Cl (hydrogen chloride),chlorination of a saturated carbon,-32.4,-31.9
BCCC + C (methane) → BCC + CC (ethane),exchange of groups with methane,2.9,1.6